# Vibrations (computed, gas phase, harmonic)

## O=S(=O)(N[C@@H]1CC[C@@H]2CCCC[C@H]2NC1)c1cccs1, C14H22N2O2S2

Harmonic vibrations (cm^-1): 10, 21, 25, 44, 78, 119, 135, 143, 155, 211, 237, 255, 272, 284, 301, 322, 339, 360, 366, 386, 409, 439, 446, 477, 483, 504, 542, 557, 567, 589, 594, 619, 678, 724, 751, 768, 792, 827, 837, 858, 863, 874, 881, 896, 921, 929, 947, 977, 983, 999, 1039, 1042, 1066, 1072, 1080, 1090, 1101, 1114, 1124, 1132, 1142, 1154, 1165, 1187, 1200, 1217, 1242, 1258, 1262, 1275, 1292, 1298, 1319, 1320, 1338, 1353, 1364, 1370, 1378, 1379, 1382, 1386, 1391, 1395, 1402, 1405, 1429, 1446, 1458, 1484, 1484, 1488, 1492, 1495, 1502, 1506, 1508, 1552, 2894, 2949, 2992, 3003, 3012, 3018, 3021, 3025, 3047, 3060, 3063, 3067, 3071, 3077, 3083, 3098, 3104, 3221, 3234, 3252, 3543, 3577
Zero-point energy: 9.719 eV
Entropy at 298.15 K (vibrations below 60 cm^-1 counted as 60): 581.6 J/(mol K)
Rotational constants (GHz): 0.725, 0.124, 0.121

## O=S(=O)(N[C@@H]1CC[C@@H]2CCCN[C@H]21)c1cnnc2ccccc12, C16H20N4O2S

Harmonic vibrations (cm^-1): 15, 27, 37, 50, 80, 110, 129, 156, 171, 184, 187, 222, 274, 280, 295, 318, 326, 343, 408, 423, 430, 445, 463, 470, 478, 499, 523, 530, 544, 559, 594, 598, 620, 647, 664, 696, 780, 781, 804, 808, 830, 860, 866, 882, 892, 893, 906, 935, 948, 952, 984, 992, 994, 1011, 1016, 1030, 1035, 1074, 1077, 1085, 1105, 1125, 1135, 1154, 1157, 1167, 1170, 1192, 1200, 1210, 1221, 1236, 1245, 1259, 1265, 1285, 1298, 1305, 1318, 1322, 1330, 1343, 1349, 1376, 1379, 1379, 1397, 1407, 1407, 1413, 1433, 1474, 1475, 1480, 1489, 1495, 1497, 1502, 1516, 1530, 1572, 1610, 1662, 2951, 2985, 3014, 3021, 3026, 3045, 3063, 3072, 3074, 3079, 3094, 3102, 3126, 3189, 3201, 3215, 3220, 3221, 3470, 3568
Zero-point energy: 9.661 eV
Entropy at 298.15 K (vibrations below 60 cm^-1 counted as 60): 589.3 J/(mol K)
Rotational constants (GHz): 0.331, 0.230, 0.174

## O=S(=O)(N[C@@H]1CC[C@H]2CCCN[C@H]21)c1cnnc2ccccc12, C16H20N4O2S

Harmonic vibrations (cm^-1): 23, 33, 42, 71, 86, 88, 119, 149, 172, 178, 195, 223, 270, 290, 298, 311, 331, 350, 377, 408, 428, 432, 452, 467, 468, 515, 529, 533, 555, 584, 604, 612, 644, 662, 686, 692, 765, 780, 785, 804, 804, 829, 865, 884, 889, 897, 927, 935, 940, 956, 961, 990, 1008, 1012, 1016, 1030, 1034, 1054, 1069, 1077, 1086, 1111, 1138, 1150, 1158, 1170, 1184, 1190, 1196, 1206, 1211, 1227, 1260, 1264, 1273, 1286, 1288, 1303, 1304, 1310, 1327, 1331, 1346, 1364, 1379, 1387, 1398, 1399, 1407, 1424, 1434, 1468, 1475, 1486, 1494, 1500, 1503, 1516, 1519, 1529, 1574, 1611, 1661, 2943, 3000, 3014, 3040, 3041, 3058, 3064, 3076, 3080, 3083, 3094, 3102, 3121, 3192, 3204, 3217, 3224, 3227, 3519, 3567
Zero-point energy: 9.664 eV
Entropy at 298.15 K (vibrations below 60 cm^-1 counted as 60): 589.8 J/(mol K)
Rotational constants (GHz): 0.352, 0.228, 0.186

## O=S(=O)(N[C@@H]1CC[C@@H]2CCN[C@@H]2CC1)c1cccc2ccccc12, C19H24N2O2S

Harmonic vibrations (cm^-1): 12, 23, 34, 45, 58, 111, 127, 172, 175, 179, 209, 217, 249, 262, 290, 303, 314, 344, 349, 366, 410, 420, 433, 443, 471, 474, 505, 524, 529, 543, 552, 588, 594, 616, 648, 654, 687, 691, 744, 750, 786, 804, 817, 820, 837, 843, 865, 882, 884, 889, 922, 931, 952, 966, 976, 981, 997, 1000, 1001, 1007, 1008, 1025, 1047, 1058, 1080, 1084, 1100, 1106, 1137, 1143, 1162, 1164, 1186, 1192, 1195, 1198, 1214, 1224, 1228, 1235, 1237, 1270, 1287, 1290, 1312, 1334, 1336, 1340, 1351, 1361, 1373, 1375, 1385, 1389, 1401, 1402, 1406, 1411, 1417, 1420, 1452, 1470, 1470, 1486, 1487, 1493, 1495, 1500, 1507, 1510, 1548, 1618, 1637, 1670, 2988, 3001, 3013, 3026, 3028, 3031, 3033, 3038, 3048, 3061, 3070, 3092, 3094, 3106, 3111, 3178, 3181, 3191, 3203, 3206, 3218, 3219, 3478, 3554
Zero-point energy: 11.138 eV
Entropy at 298.15 K (vibrations below 60 cm^-1 counted as 60): 606.4 J/(mol K)
Rotational constants (GHz): 0.474, 0.124, 0.117

## O=S(=O)(N[C@@H]1CC[C@H]2CCN[C@H]2CC1)c1cccc2ccccc12, C19H24N2O2S

Harmonic vibrations (cm^-1): 18, 21, 28, 55, 62, 85, 111, 157, 172, 192, 213, 227, 239, 244, 276, 288, 305, 322, 336, 355, 400, 418, 423, 429, 458, 471, 495, 511, 528, 530, 544, 583, 589, 593, 613, 621, 647, 684, 720, 746, 785, 804, 816, 830, 840, 846, 866, 879, 897, 912, 923, 946, 953, 974, 977, 979, 998, 1001, 1004, 1030, 1045, 1054, 1063, 1077, 1082, 1085, 1094, 1104, 1128, 1159, 1164, 1166, 1183, 1186, 1187, 1198, 1216, 1225, 1236, 1237, 1240, 1266, 1283, 1292, 1308, 1311, 1325, 1343, 1346, 1356, 1367, 1372, 1377, 1388, 1393, 1402, 1403, 1407, 1414, 1421, 1450, 1452, 1470, 1486, 1487, 1493, 1494, 1500, 1507, 1524, 1548, 1618, 1638, 1671, 2921, 2956, 3004, 3007, 3022, 3035, 3035, 3038, 3053, 3066, 3073, 3078, 3097, 3097, 3112, 3177, 3179, 3190, 3202, 3205, 3218, 3237, 3531, 3556
Zero-point energy: 11.115 eV
Entropy at 298.15 K (vibrations below 60 cm^-1 counted as 60): 614.7 J/(mol K)
Rotational constants (GHz): 0.390, 0.124, 0.113

## O=S(=O)(N[C@@H]1CC[C@@H]2CCNC[C@H]2S1)[C@@H]1CCNC1, C12H23N3O2S2

Harmonic vibrations (cm^-1): 27, 35, 52, 56, 73, 101, 139, 163, 188, 221, 226, 246, 284, 299, 305, 326, 332, 342, 370, 382, 405, 419, 462, 479, 514, 549, 574, 591, 606, 634, 705, 723, 757, 765, 782, 846, 858, 869, 886, 892, 895, 922, 938, 954, 960, 977, 998, 998, 1009, 1026, 1045, 1072, 1077, 1094, 1105, 1110, 1138, 1140, 1149, 1163, 1178, 1182, 1198, 1210, 1221, 1229, 1241, 1249, 1277, 1297, 1298, 1303, 1309, 1324, 1326, 1336, 1344, 1356, 1364, 1370, 1378, 1388, 1396, 1398, 1406, 1407, 1430, 1444, 1479, 1485, 1488, 1490, 1498, 1499, 1500, 1514, 1530, 2984, 2989, 2994, 3008, 3018, 3027, 3028, 3031, 3047, 3063, 3067, 3073, 3083, 3091, 3095, 3097, 3102, 3108, 3128, 3145, 3510, 3527, 3538
Zero-point energy: 9.940 eV
Entropy at 298.15 K (vibrations below 60 cm^-1 counted as 60): 572.8 J/(mol K)
Rotational constants (GHz): 0.616, 0.174, 0.154